# Enthalpies of homolysis of O=S1(=O)C=CCC1, calculated (gas phase, 298.15 K, ±0.019 eV)

bond  radicals formed          enthalpy of homolysis (eV)
C-H   O=S1(=O)[C]=CCC1 + [H]   5.074
C-H   O=S1(=O)C=[C]CC1 + [H]   4.844
C-H   O=S1(=O)[CH]CC=C1 + [H]  4.301
C-H   O=S1(=O)C=C[CH]C1 + [H]  3.709